A distorted molecule: calculated positions (Å) and forces (kcal/mol/Å, ±0.2); atoms in the order of the SMILES, hydrogens last

FC(F)/C=C\C=C/c1ccc(C(F)(F)F)cc1

Energy above the relaxed shape: 152.4 kcal/mol

26
positions, forces
F 0.806 -2.116 5.261 -20.6 30.3 -25.8
C 1.314 -1.187 4.340 31.4 -35.6 -40.1
F 2.084 -0.391 5.078 1.4 29.2 14.2
C 0.367 -0.347 3.393 2.2 -36.5 137.6
C 0.146 -0.565 2.130 98.2 -70.2 15.7
C 0.932 -1.518 1.280 -23.3 -13.2 605.2
C 0.955 -1.577 0.179 -24.1 0.8 -667.8
C 0.220 -0.493 -0.864 40.2 -120.1 38.6
C -0.381 -0.881 -2.089 46.5 -142.5 31.3
C -0.870 -0.033 -2.959 -120.9 -12.6 -100.8
C -1.089 1.273 -2.619 82.9 46.5 81.8
C -1.683 2.300 -3.467 102.5 -114.5 -83.3
F -0.671 2.768 -4.299 -9.5 0.3 -4.0
F -2.107 3.264 -2.881 -76.3 122.9 70.6
F -2.540 1.691 -4.251 -40.7 8.2 -25.6
C -0.319 1.755 -1.518 -1.1 -110.4 13.0
C 0.363 0.757 -0.542 -70.9 150.1 -96.0
H 2.031 -1.802 3.775 -11.0 4.6 -5.0
H -0.263 0.210 4.132 4.3 4.5 -34.4
H -0.566 -0.037 1.743 -91.6 66.8 -62.8
H 1.324 -2.431 1.845 -2.4 36.0 -9.0
H 1.396 -2.342 -0.495 -2.3 7.0 23.0
H -0.397 -2.085 -2.397 3.2 77.6 24.6
H -1.580 -0.434 -3.863 53.7 18.5 46.6
H -0.199 2.762 -1.371 1.2 52.3 13.9
H 0.750 1.292 0.255 27.0 0.0 38.4